Calculated positions (Å), relaxed molecules. Atoms in no particular order

atom x y z
C1 -0.171 -0.671 0.066
H2 -1.983 1.360 0.754
C3 -1.362 2.151 1.168
H4 0.613 -0.986 -3.559
C5 0.846 -0.954 -2.497
O6 0.798 -2.854 -0.115
O7 0.752 -1.924 1.898
H8 1.435 -0.064 -2.283
O9 -1.269 0.519 -1.974
H10 1.719 0.387 0.309
H11 0.469 1.282 -0.602
H12 -1.163 2.907 0.410
S13 -0.738 -0.839 -1.668
H14 0.415 -1.096 2.318
O15 -0.121 0.445 2.753
H16 -1.120 -0.568 0.600
C17 0.506 -1.927 0.596
S18 0.205 1.501 1.737
H19 -1.837 2.598 2.037
C20 0.654 0.600 0.232
H21 1.346 -1.864 -2.180

Bonds of each atom but hydrogen, with their lengths:
C1: S13 1.832, H16 1.094, C17 1.522, C20 1.524
C3: H2 1.088, H12 1.089, S18 1.789, H19 1.087
C5: H4 1.088, H8 1.088, S13 1.792, H21 1.086
O6: C17 1.204
O7: H14 0.988, C17 1.325
O9: S13 1.490
S13: C1 1.832, C5 1.792, O9 1.490
O15: S18 1.501
C17: C1 1.522, O6 1.204, O7 1.325
S18: C3 1.789, O15 1.501, C20 1.811
C20: C1 1.524, H10 1.089, H11 1.093, S18 1.811

Double bonds: O6=C17, O9=S13, O15=S18

SMILES: C[S@@](=O)C[C@H](C(=O)O)[S@](C)=O

Atoms in the order of the SMILES: C3, S18, O15, C20, C1, C17, O6, O7, S13, C5, O9

---

atom x y z
C1 1.314 0.267 -1.342
H2 -1.484 -1.348 1.678
H3 1.152 0.129 -2.407
H4 2.028 -0.445 -0.942
O5 1.030 -0.737 1.233
H6 -0.754 0.518 -1.033
Br7 -2.820 0.295 0.380
F8 1.838 1.537 -1.171
C9 0.058 -0.322 0.638
H10 -1.181 0.303 2.243
N11 0.088 0.131 -0.644
C12 -1.271 -0.331 1.368

Bonds of each atom but hydrogen, with their lengths:
C1: H3 1.086, H4 1.085, F8 1.384, N11 1.417
O5: C9 1.213
Br7: C12 1.941
F8: C1 1.384
C9: O5 1.213, N11 1.360, C12 1.516
N11: C1 1.417, H6 1.005, C9 1.360
C12: H2 1.084, Br7 1.941, C9 1.516, H10 1.084

Double bond: O5=C9

SMILES: O=C(CBr)NCF

Atoms in the order of the SMILES: O5, C9, C12, Br7, N11, C1, F8

---

atom x y z
O1 2.146 0.602 -0.384
H2 -1.780 -2.401 -0.563
H3 2.465 2.210 0.899
H4 1.477 -1.650 -1.024
C5 1.388 -0.105 0.431
C6 1.354 -1.561 0.055
C7 2.174 2.022 -0.130
O8 0.800 0.354 1.390
H9 2.908 2.417 -0.821
C10 0.068 -2.237 0.483
O11 -3.254 0.701 -0.870
H12 -1.846 -1.405 0.900
O13 -1.049 1.950 -1.271
C14 -1.253 -1.645 0.018
H15 2.177 -2.077 0.548
H16 -3.509 1.248 -1.617
O17 -1.818 1.023 1.034
O18 -1.035 -0.499 -0.798
P19 -1.727 0.902 -0.526
H20 -0.935 0.961 1.437
H21 1.189 2.437 -0.335
O22 0.058 -3.245 1.143

Bonds of each atom but hydrogen, with their lengths:
O1: C5 1.319, C7 1.443
C5: O1 1.319, C6 1.504, O8 1.215
C6: H4 1.090, C5 1.504, C10 1.515, H15 1.089
C7: O1 1.443, H3 1.086, H9 1.083, H21 1.088
O8: C5 1.215
C10: C6 1.515, C14 1.520, O22 1.205
O11: H16 0.960, P19 1.578
O13: P19 1.454
C14: H2 1.089, C10 1.520, H12 1.090, O18 1.424
O17: P19 1.567, H20 0.973
O18: C14 1.424, P19 1.586
P19: O11 1.578, O13 1.454, O17 1.567, O18 1.586
O22: C10 1.205

Double bonds: C5=O8, C10=O22, O13=P19

SMILES: COC(=O)CC(=O)COP(=O)(O)O

Atoms in the order of the SMILES: C7, O1, C5, O8, C6, C10, O22, C14, O18, P19, O13, O11, O17

---

atom x y z
H1 0.458 -0.063 -1.555
H2 -1.087 1.821 -1.224
H3 3.743 -1.302 2.026
H4 1.994 -1.773 -0.040
O5 -2.485 -0.351 -0.931
O6 2.335 1.368 0.775
C7 3.173 -0.580 1.470
H8 -0.828 -1.218 -0.067
C9 -1.134 0.794 0.663
C10 -2.996 -1.570 -1.412
H11 -0.474 0.619 1.515
C12 1.781 0.386 0.006
C13 2.258 -0.825 0.393
C14 3.177 0.760 1.656
C15 0.798 0.822 -1.017
C16 -0.394 1.575 -0.419
H17 3.697 1.410 2.334
H18 -3.616 -1.348 -2.276
H19 -3.605 -2.071 -0.654
H20 1.293 1.464 -1.748
H21 -1.974 1.390 1.022
C22 -1.656 -0.547 0.195
H23 -2.189 -2.247 -1.712
H24 -0.040 2.514 0.007
H25 -2.225 -1.032 0.997

Bonds of each atom but hydrogen, with their lengths:
O5: C10 1.407, C22 1.412
O6: C12 1.365, C14 1.362
C7: H3 1.075, C13 1.434, C14 1.353
C9: H11 1.092, C16 1.526, H21 1.091, C22 1.513
C10: O5 1.407, H18 1.086, H19 1.094, H23 1.095
C12: O6 1.365, C13 1.358, C15 1.484
C13: H4 1.075, C7 1.434, C12 1.358
C14: O6 1.362, C7 1.353, H17 1.074
C15: H1 1.090, C12 1.484, C16 1.531, H20 1.092
C16: H2 1.090, C9 1.526, C15 1.531, H24 1.090
C22: O5 1.412, H8 1.097, C9 1.513, H25 1.096

Aromatic bonds: O6:C12, O6:C14, C7:C13, C7:C14, C12:C13

SMILES: COCCCCc1ccco1

Atoms in the order of the SMILES: C10, O5, C22, C9, C16, C15, C12, C13, C7, C14, O6

---

atom x y z
H1 3.032 0.786 2.035
C2 1.978 -0.718 -2.118
C3 -0.606 -1.098 -3.053
C4 -1.547 -1.221 0.368
H5 -1.577 -2.288 0.179
H6 2.283 0.390 3.598
H7 1.050 -0.081 -0.283
C8 0.895 -0.443 -1.293
C9 -1.381 0.677 1.984
C10 -1.584 -0.331 -0.842
C11 1.774 -1.185 -3.414
H12 2.253 2.063 2.996
H13 -2.214 0.900 2.665
H14 -1.615 -1.247 -3.417
H15 -0.136 2.047 3.096
H16 -1.489 2.637 0.971
O17 1.013 0.736 1.999
H18 2.618 -1.400 -4.055
C19 -1.444 -0.774 1.618
H20 -0.098 0.377 3.695
C21 -1.599 1.123 -0.466
H22 -2.492 -0.554 -1.412
C23 -0.408 -0.633 -1.756
H24 -1.393 -1.485 2.435
C25 -1.498 1.569 0.785
C26 2.202 1.010 2.700
H27 -1.669 1.830 -1.284
H28 2.984 -0.570 -1.751
H29 0.313 -1.737 -4.886
C30 -0.123 0.994 2.787
C31 0.479 -1.374 -3.881

Bonds of each atom but hydrogen, with their lengths:
C2: C8 1.389, C11 1.393, H28 1.081
C3: H14 1.083, C23 1.392, C31 1.392
C4: H5 1.084, C10 1.503, C19 1.332
C8: C2 1.389, H7 1.084, C23 1.396
C9: H13 1.099, C19 1.498, C25 1.499, C30 1.526
C10: C4 1.503, C21 1.502, H22 1.095, C23 1.520
C11: C2 1.393, H18 1.081, C31 1.390
O17: C26 1.407, C30 1.406
C19: C4 1.332, C9 1.498, H24 1.084
C21: C10 1.502, C25 1.332, H27 1.083
C23: C3 1.392, C8 1.396, C10 1.520
C25: C9 1.499, H16 1.084, C21 1.332
C26: H1 1.087, H6 1.094, H12 1.095, O17 1.407
C30: C9 1.526, H15 1.097, O17 1.406, H20 1.098
C31: C3 1.392, C11 1.390, H29 1.081

Double bonds: C4=C19, C21=C25
Aromatic bonds: C2:C8, C2:C11, C3:C23, C3:C31, C8:C23, C11:C31

SMILES: COC[C@@H]1C=C[C@H](c2ccccc2)C=C1

Atoms in the order of the SMILES: C26, O17, C30, C9, C19, C4, C10, C23, C8, C2, C11, C31, C3, C21, C25

---

atom x y z
H1 2.109 -0.222 -0.877
N2 1.165 -1.366 1.309
N3 0.310 0.727 -0.545
H4 0.811 -0.694 -1.981
H5 -1.648 1.268 1.282
H6 -1.364 1.785 -1.129
H7 1.344 -2.499 -0.424
H8 -0.301 -1.934 -0.160
C9 0.755 -1.657 -0.058
H10 0.592 -0.626 1.693
O11 0.367 2.818 0.350
C12 0.933 1.800 -0.004
C13 -1.925 0.538 0.524
H14 -2.991 0.638 0.327
C15 -1.130 0.792 -0.749
H16 -1.384 0.061 -1.517
H17 -1.745 -0.464 0.913
H18 2.020 1.662 0.087
H19 1.038 -2.173 1.902
C20 1.047 -0.456 -0.942

Bonds of each atom but hydrogen, with their lengths:
N2: C9 1.457, H10 1.012, H19 1.009
N3: C12 1.354, C15 1.456, C20 1.449
C9: N2 1.457, H7 1.091, H8 1.096, C20 1.520
O11: C12 1.217
C12: N3 1.354, O11 1.217, H18 1.099
C13: H5 1.088, H14 1.089, C15 1.522, H17 1.090
C15: N3 1.456, H6 1.089, C13 1.522, H16 1.090
C20: H1 1.089, N3 1.449, H4 1.092, C9 1.520

Double bond: O11=C12

SMILES: CCN(C=O)CCN

Atoms in the order of the SMILES: C13, C15, N3, C12, O11, C20, C9, N2